## Computed deprotonation enthalpies (gas phase, 298.15 K, machine-learned potential, ±0.03 eV)

### O=C(COC(F)(F)F)c1nnccc1F

{"ion_formed": "O=C([CH-]OC(F)(F)F)c1nnccc1F", "atom": "C", "deprotonation_enthalpy_ev": 14.883}

### NC(=O)CS(N)(=O)=O

{"ion_formed": "[NH-]S(=O)(=O)CC(N)=O", "atom": "N", "deprotonation_enthalpy_ev": 14.496}
{"ion_formed": "[NH-]C(=O)CS(N)(=O)=O", "atom": "N", "deprotonation_enthalpy_ev": 14.710}
{"ion_formed": "NC(=O)[CH-]S(N)(=O)=O", "atom": "C", "deprotonation_enthalpy_ev": 14.931}

### COC(=O)CCC(C)Cc1ccccc1

{"ion_formed": "COC(=O)[CH-]CC(C)Cc1ccccc1", "atom": "C", "deprotonation_enthalpy_ev": 15.865}

### CC(=O)NC1CCCC(F)O1

{"ion_formed": "CC(=O)[N-]C1CCCC(F)O1", "atom": "N", "deprotonation_enthalpy_ev": 15.331}
{"ion_formed": "[CH2-]C(=O)NC1CCCC(F)O1", "atom": "C", "deprotonation_enthalpy_ev": 16.218}

### CC(=O)c1cccc(C(=O)CC2CC2)c1

{"ion_formed": "CC(=O)c1cccc(C(=O)[CH-]C2CC2)c1", "atom": "C", "deprotonation_enthalpy_ev": 15.286}
{"ion_formed": "[CH2-]C(=O)c1cccc(C(=O)CC2CC2)c1", "atom": "C", "deprotonation_enthalpy_ev": 15.449}

### NCCNC(=O)c1cccc(C(F)(F)F)c1

{"ion_formed": "NCC[N-]C(=O)c1cccc(C(F)(F)F)c1", "atom": "N", "deprotonation_enthalpy_ev": 14.934}